Calculated positions (Å), relaxed molecules. Atoms in the order of the SMILES, hydrogens last

atom	x (Å)	y (Å)	z (Å)
C1	-0.164	-1.078	-0.996
C2	-0.755	0.245	-0.596
O3	-1.695	0.730	-1.195
C4	-0.191	0.989	0.556
C5	0.822	0.643	1.344
F6	1.518	-0.489	1.202
H7	-0.702	-1.454	-1.860
H8	-0.234	-1.786	-0.171
H9	0.894	-0.967	-1.229
H10	-0.674	1.930	0.775
H11	1.180	1.237	2.172

Bonds of each atom but hydrogen, with their lengths:
C1: C2 1.503, H7 1.085, H8 1.089, H9 1.089
C2: C1 1.503, O3 1.216, C4 1.483
O3: C2 1.216
C4: C2 1.483, C5 1.329, H10 1.080
C5: C4 1.329, F6 1.336, H11 1.080
F6: C5 1.336

Double bonds: C2=O3, C4=C5

SMILES: CC(=O)/C=C\F

atom	x (Å)	y (Å)	z (Å)
C1	1.923	-1.806	-0.390
Si2	0.232	-1.364	-1.044
C3	-0.363	-2.664	-2.241
C4	0.216	0.308	-1.860
C5	-0.994	-1.425	0.428
C6	-2.308	-1.029	-0.059
N7	-3.331	-0.687	-0.481
C8	-0.594	-0.649	1.707
C9	-0.261	0.802	1.480
C10	1.049	1.255	1.627
C11	1.393	2.580	1.376
C12	0.395	3.449	0.978
F13	0.713	4.730	0.726
C14	-0.921	3.046	0.839
C15	-1.243	1.720	1.099
H16	2.622	-1.926	-1.220
H17	2.320	-1.031	0.265
H18	1.904	-2.746	0.163
H19	0.264	-2.684	-3.132
H20	-1.387	-2.458	-2.558
H21	-0.343	-3.660	-1.795
H22	0.800	0.274	-2.781
H23	-0.804	0.594	-2.121
H24	0.632	1.085	-1.219
H25	-1.071	-2.486	0.692
H26	-1.401	-0.737	2.437
H27	0.277	-1.149	2.134
H28	1.820	0.564	1.944
H29	2.405	2.936	1.487
H30	-1.672	3.761	0.537
H31	-2.269	1.399	0.990

Bonds of each atom but hydrogen, with their lengths:
C1: Si2 1.866, H16 1.092, H17 1.090, H18 1.091
Si2: C1 1.866, C3 1.865, C4 1.861, C5 1.917
C3: Si2 1.865, H19 1.090, H20 1.092, H21 1.091
C4: Si2 1.861, H22 1.091, H23 1.091, H24 1.090
C5: Si2 1.917, C6 1.456, C8 1.549, H25 1.096
C6: C5 1.456, N7 1.158
N7: C6 1.158
C8: C5 1.549, C9 1.506, H26 1.092, H27 1.091
C9: C8 1.506, C10 1.394, C15 1.397
C10: C9 1.394, C11 1.392, H28 1.083
C11: C10 1.392, C12 1.382, H29 1.079
C12: C11 1.382, F13 1.344, C14 1.383
F13: C12 1.344
C14: C12 1.383, C15 1.389, H30 1.080
C15: C9 1.397, C14 1.389, H31 1.081

Triple bond: C6#N7
Aromatic bonds: C9:C10, C9:C15, C10:C11, C11:C12, C12:C14, C14:C15

SMILES: C[Si](C)(C)[C@H](C#N)Cc1ccc(F)cc1

atom	x (Å)	y (Å)	z (Å)
C1	2.886	0.268	-0.537
C2	1.668	0.284	-1.074
C3	0.438	0.707	-0.345
C4	-0.341	1.821	-1.041
O5	-1.702	1.674	-0.611
C6	-1.930	0.417	-0.169
O7	-3.019	0.049	0.163
C8	-0.634	-0.383	-0.226
C9	-0.376	-1.302	0.933
C10	-1.396	-1.790	1.859
O11	-0.518	-0.712	2.224
H12	3.746	-0.060	-1.104
H13	3.050	0.582	0.485
H14	1.529	-0.040	-2.102
H15	0.696	1.032	0.665
H16	-0.009	2.817	-0.764
H17	-0.306	1.715	-2.127
H18	-0.674	-0.971	-1.149
H19	0.528	-1.892	0.822
H20	-1.209	-2.716	2.389
H21	-2.425	-1.502	1.709

Bonds of each atom but hydrogen, with their lengths:
C1: C2 1.331, H12 1.081, H13 1.082
C2: C1 1.331, C3 1.491, H14 1.087
C3: C2 1.491, C4 1.527, C8 1.533, H15 1.092
C4: C3 1.527, O5 1.435, H16 1.086, H17 1.092
O5: C4 1.435, C6 1.352
C6: O5 1.352, O7 1.196, C8 1.524
O7: C6 1.196
C8: C3 1.533, C6 1.524, C9 1.501, H18 1.095
C9: C8 1.501, C10 1.462, O11 1.427, H19 1.085
C10: C9 1.462, O11 1.437, H20 1.083, H21 1.079
O11: C9 1.427, C10 1.437

Double bonds: C1=C2, C6=O7

SMILES: C=C[C@H]1COC(=O)[C@@H]1[C@@H]1CO1

atom	x (Å)	y (Å)	z (Å)
C1	-4.344	-0.333	1.623
C2	-3.036	-0.100	1.655
C3	-2.409	1.011	0.889
O4	-1.414	0.467	0.071
C5	-0.947	1.305	-0.908
C6	0.147	1.042	-1.631
C7	1.070	-0.089	-1.557
C8	0.903	-1.191	-0.715
C9	1.825	-2.235	-0.700
C10	2.936	-2.196	-1.536
O11	3.889	-3.165	-1.599
C12	3.713	-4.290	-0.762
C13	3.120	-1.104	-2.385
C14	2.199	-0.075	-2.391
O15	-1.797	1.899	1.833
C16	-1.900	3.229	1.600
C17	-1.165	4.000	2.652
O18	-2.499	3.707	0.672
H19	-4.784	-1.142	2.186
H20	-5.009	0.282	1.032
H21	-2.360	-0.709	2.242
H22	-3.134	1.574	0.303
H23	-1.533	2.199	-1.071
H24	0.373	1.787	-2.383
H25	0.045	-1.242	-0.065
H26	1.658	-3.069	-0.035
H27	2.777	-4.806	-0.987
H28	3.724	-4.005	0.291
H29	4.548	-4.951	-0.967
H30	3.987	-1.088	-3.030
H31	2.351	0.765	-3.056
H32	-1.522	3.711	3.638
H33	-1.307	5.062	2.491
H34	-0.106	3.751	2.599

Bonds of each atom but hydrogen, with their lengths:
C1: C2 1.329, H19 1.079, H20 1.082
C2: C1 1.329, C3 1.488, H21 1.083
C3: C2 1.488, O4 1.398, O15 1.433, H22 1.089
O4: C3 1.398, C5 1.371
C5: O4 1.371, C6 1.337, H23 1.081
C6: C5 1.337, C7 1.462, H24 1.082
C7: C6 1.462, C8 1.397, C14 1.404
C8: C7 1.397, C9 1.393, H25 1.078
C9: C8 1.393, C10 1.391, H26 1.080
C10: C9 1.391, O11 1.361, C13 1.395
O11: C10 1.361, C12 1.413
C12: O11 1.413, H27 1.092, H28 1.091, H29 1.085
C13: C10 1.395, C14 1.381, H30 1.081
C14: C7 1.404, C13 1.381, H31 1.082
O15: C3 1.433, C16 1.354
C16: O15 1.354, C17 1.497, O18 1.204
C17: C16 1.497, H32 1.088, H33 1.083, H34 1.089
O18: C16 1.204

Double bonds: C1=C2, C5=C6, C16=O18
Aromatic bonds: C7:C8, C7:C14, C8:C9, C9:C10, C10:C13, C13:C14

SMILES: C=C[C@H](O/C=C\c1ccc(OC)cc1)OC(C)=O

atom	x (Å)	y (Å)	z (Å)
C1	-3.659	-1.018	-0.888
C2	-2.246	-1.226	-0.400
O3	-1.765	-2.340	-0.274
N4	-1.546	-0.097	-0.117
C5	-0.149	-0.142	0.274
C6	0.770	-0.326	-0.931
C7	2.232	-0.368	-0.495
C8	2.604	0.888	0.285
C9	1.677	1.087	1.479
C10	0.214	1.117	1.048
H11	-4.018	-0.001	-0.738
H12	-3.697	-1.254	-1.950
H13	-4.310	-1.715	-0.367
H14	-1.967	0.794	-0.307
H15	-0.039	-1.012	0.925
H16	0.615	0.513	-1.616
H17	0.490	-1.240	-1.453
H18	2.878	-0.482	-1.366
H19	2.392	-1.246	0.136
H20	2.530	1.757	-0.376
H21	3.641	0.834	0.620
H22	1.928	2.006	2.009
H23	1.821	0.263	2.185
H24	0.045	1.990	0.406
H25	-0.441	1.218	1.915

Bonds of each atom but hydrogen, with their lengths:
C1: C2 1.509, H11 1.089, H12 1.089, H13 1.087
C2: C1 1.509, O3 1.220, N4 1.358
O3: C2 1.220
N4: C2 1.358, C5 1.451, H14 1.004
C5: N4 1.451, C6 1.527, C10 1.522, H15 1.092
C6: C5 1.527, C7 1.526, H16 1.094, H17 1.089
C7: C6 1.526, C8 1.525, H18 1.090, H19 1.093
C8: C7 1.525, C9 1.525, H20 1.094, H21 1.091
C9: C8 1.525, C10 1.525, H22 1.090, H23 1.095
C10: C5 1.522, C9 1.525, H24 1.097, H25 1.091

Double bond: C2=O3

SMILES: CC(=O)NC1CCCCC1

atom	x (Å)	y (Å)	z (Å)
N1	-2.895	4.371	0.490
C2	-2.252	3.408	0.536
C3	-1.457	2.216	0.588
C4	-0.108	2.295	0.936
C5	0.657	1.137	0.983
C6	0.091	-0.101	0.689
C7	0.920	-1.362	0.716
C8	1.318	-1.777	-0.660
O9	2.197	-0.970	-1.267
N10	0.803	-2.825	-1.183
O11	1.324	-2.969	-2.498
C12	-1.257	-0.167	0.339
C13	-2.033	0.980	0.288
H14	0.331	3.255	1.164
H15	1.704	1.198	1.247
H16	1.824	-1.203	1.305
H17	0.356	-2.180	1.157
H18	2.343	-1.328	-2.154
H19	0.909	-3.778	-2.797
H20	-1.698	-1.126	0.100
H21	-3.078	0.928	0.020

Bonds of each atom but hydrogen, with their lengths:
N1: C2 1.159
C2: N1 1.159, C3 1.434
C3: C2 1.434, C4 1.395, C13 1.396
C4: C3 1.395, C5 1.389, H14 1.080
C5: C4 1.389, C6 1.393, H15 1.081
C6: C5 1.393, C7 1.509, C12 1.394
C7: C6 1.509, C8 1.491, H16 1.091, H17 1.087
C8: C7 1.491, O9 1.339, N10 1.279
O9: C8 1.339, H18 0.968
N10: C8 1.279, O11 1.422
O11: N10 1.422, H19 0.957
C12: C6 1.394, C13 1.386, H20 1.082
C13: C3 1.396, C12 1.386, H21 1.080

Double bond: C8=N10
Triple bond: N1#C2
Aromatic bonds: C3:C4, C3:C13, C4:C5, C5:C6, C6:C12, C12:C13

SMILES: N#Cc1ccc(C/C(O)=N/O)cc1